# Reaction energies (calculated, isolated molecules, 298.15 K, ±4 kJ/mol)

reaction	type	ΔH (kJ/mol)	Gibbs energy of reaction (kJ/mol)
OCOc1cccc(-c2ccccc2)c1 + ClCl = OCOc1cccc(-c2ccc(Cl)cc2)c1 + Cl	chlorination of the aromatic ring	-123	-121
OCOc1cccc(-c2ccccc2)c1 = O=COc1cccc(-c2ccccc2)c1 + [H][H]	loss of hydrogen from the alcohol	31	-5
OCOc1cccc(-c2ccccc2)c1 + ClCl = OCOc1cc(Cl)cc(-c2ccccc2)c1 + Cl	chlorination of the aromatic ring	-123	-120
OCOc1cccc(-c2ccccc2)c1 + O[N+](=O)[O-] = O=[N+]([O-])c1ccc(-c2cccc(OCO)c2)cc1 + O	nitration of the aromatic ring with nitric acid	-129	-123
OCOc1cccc(-c2ccccc2)c1 + O[N+](=O)[O-] = O=[N+]([O-])c1ccc(-c2ccccc2)cc1OCO + O	nitration of the aromatic ring with nitric acid	-109	-101
OCOc1cccc(-c2ccccc2)c1 + ClCl = OC(Cl)Oc1cccc(-c2ccccc2)c1 + Cl	chlorination of a saturated carbon	-135	-132